A distorted molecule, calculated positions (Å) and forces (eV/Å, ±0.009). Atoms in the order of the SMILES, hydrogens last

C[Si](C)(C)/C=C/C=C\C=C/CO

Energy above the relaxed shape: 2.049 eV

{"atoms": ["C", "Si", "C", "C", "C", "C", "C", "C", "C", "C", "C", "O", "H", "H", "H", "H", "H", "H", "H", "H", "H", "H", "H", "H", "H", "H", "H", "H", "H", "H"],
 "positions": [[0.049, -2.958, 1.805], [-0.69, -2.79, 0.193], [-2.17, -3.93, 0.088], [0.546, -3.318, -1.12], [-1.36, -1.107, -0.179], [-0.509, 0.016, -0.18], [-0.993, 1.339, -0.301], [-0.341, 2.476, -0.454], [1.208, 2.531, -0.203], [1.966, 3.644, -0.232], [1.403, 5.158, -0.471], [1.852, 5.903, 0.621], [0.917, -2.174, 1.904], [-0.623, -2.657, 2.57], [0.48, -3.976, 1.996], [-2.892, -3.791, 0.768], [-1.922, -5.063, 0.189], [-2.559, -3.968, -1.017], [0.145, -3.232, -2.117], [1.393, -2.633, -1.18], [0.955, -4.258, -1.004], [-2.441, -0.927, -0.286], [0.488, -0.187, 0.065], [-2.161, 1.468, -0.58], [-0.828, 3.407, -0.516], [1.649, 1.593, 0.079], [2.991, 3.537, 0.054], [1.931, 5.48, -1.352], [0.377, 5.047, -0.64], [1.348, 5.495, 1.441]],
 "forces": [[3.261, 0.897, 1.174], [-0.916, -1.098, -2.021], [2.509, -3.19, -4.43], [-0.389, 2.42, -0.237], [1.311, 2.326, 0.257], [-2.922, -2.858, 0.455], [-4.3, 0.505, -1.963], [4.655, 0.286, 1.369], [-2.498, 0.762, -0.473], [-1.8, 1.177, -0.29], [3.342, -3.835, 0.305], [-2.207, -0.639, 2.791], [-1.268, -1.492, -0.189], [-0.714, -0.069, 0.884], [-0.467, 0.947, -0.097], [-2.916, 0.899, 2.207], [0.132, 1.78, 0.122], [0.273, 0.569, 2.025], [-0.523, -0.196, -0.375], [0.14, 0.189, 0.351], [0.636, -2.122, 0.405], [0.483, -0.043, -0.121], [1.511, 0.057, 0.033], [2.559, -0.709, 1.038], [-0.652, 0.78, -0.404], [0.227, -0.215, -0.051], [0.531, 0.317, -0.049], [-0.096, 0.61, -0.286], [-1.599, 0.546, -0.028], [1.698, 1.402, -2.4]]}